Heats of reaction (calculated, isolated molecules, 298.15 K, machine-learned potential, ±3 kJ/mol):

| reaction | ΔH (kJ/mol) | Gibbs energy of reaction (kJ/mol) | log10 K |
| --- | --- | --- | --- |
| CN(C)C1CCN(c2ccccc2)C1 + O[N+](=O)[O-] (nitric acid) -> CN(C)C1CCN(c2ccccc2[N+](=O)[O-])C1 + O (water) | -111.1 | -100.8 | 17.7 |
| CN(C)C1CCN(c2ccccc2)C1 + ClCl (chlorine) -> CN(C)C1CCN(c2ccc(Cl)cc2)C1 + Cl (hydrogen chloride) | -124.0 | -120.1 | 21.0 |
| CN(C)C1CCN(c2ccccc2)C1 + O[N+](=O)[O-] (nitric acid) -> CN(C)C1CCN(c2cccc([N+](=O)[O-])c2)C1 + O (water) | -134.9 | -128.4 | 22.5 |
| CN(C)C1CCN(c2ccccc2)C1 + ClCl (chlorine) -> CN(C)C1(Cl)CCN(c2ccccc2)C1 + Cl (hydrogen chloride) | -154.5 | -148.9 | 26.1 |
| CN(C)N1CCC(C(=O)O)C1 -> CN(C)N1CCCC1 + O=C=O (carbon dioxide) | -21.5 | -67.7 | 11.9 |
| CN(C)N1CCC(C(=O)O)C1 + ClCl (chlorine) -> CN(CCl)N1CCC(C(=O)O)C1 + Cl (hydrogen chloride) | -143.6 | -141.9 | 24.9 |
| CN(C)N1CCC(C(=O)O)C1 + CN (methylamine) -> CNC(=O)C1CCN(N(C)C)C1 + O (water) | -34.3 | -31.9 | 5.6 |
| CN(C)N1CCC(C(=O)O)C1 + C (methane) -> CC1CCN(N(C)C)C1 + O=CO (formic acid) | 39.9 | 30.3 | -5.3 |
| CN(C)N1CCC(C(F)(F)F)C1 + C (methane) -> CC1CCN(N(C)C)C1 + FC(F)F (fluoroform) | 43.4 | 33.8 | -5.9 |
| CN(C)N1CCC(C(F)(F)F)C1 + ClCl (chlorine) -> CN(C)N1CCC(C(F)(F)F)C1Cl + Cl (hydrogen chloride) | -129.2 | -128.5 | 22.5 |
| CN(C)N1CCC(C(F)(F)F)C1 + ClCl (chlorine) -> CN(C)N1CC(Cl)C(C(F)(F)F)C1 + Cl (hydrogen chloride) | -117.7 | -115.8 | 20.3 |
| CN(C)N1CCC(C(N)=O)C1 + ClCl (chlorine) -> CN(C)N1CCC(Cl)(C(N)=O)C1 + Cl (hydrogen chloride) | -119.6 | -116.0 | 20.3 |
| CN(C)N1CCC(C(N)=O)C1 + O (water) -> CN(C)N1CCC(C(=O)O)C1 + N (ammonia) | 11.6 | 11.7 | -2.1 |
| CN(C)N1CCC(C(N)=O)C1 + C (methane) -> CC1CCN(N(C)C)C1 + NC=O (formamide) | 44.5 | 32.7 | -5.7 |
| CN(C)N1CCC(C(N)=O)C1 + ClCl (chlorine) -> CN(C)N1CC(C(N)=O)CC1Cl + Cl (hydrogen chloride) | -135.4 | -133.9 | 23.5 |
| CN(C)N1CCC(C2CC2)C1 + [H][H] (hydrogen) -> CCCC1CCN(N(C)C)C1 | -150.5 | -117.6 | 20.6 |
| CN(C)N1CCC(C2CC2)C1 + ClCl (chlorine) -> CN(C)N1CCC(C2(Cl)CC2)C1 + Cl (hydrogen chloride) | -129.2 | -123.7 | 21.7 |
| CN(C)N1CCC(C2CC2)C1 + ClCl (chlorine) -> CN(C)N1CCC(C2CC2Cl)C1 + Cl (hydrogen chloride) | -118.8 | -114.8 | 20.1 |
| CN(C)N1CCC(C2CC2)C1 + [H][H] (hydrogen) -> CC(C)C1CCN(N(C)C)C1 | -157.4 | -122.9 | 21.5 |
| CN(C)N1CCC(C=O)C1 + C#N (hydrogen cyanide) -> CN(C)N1CCC(C(O)C#N)C1 | -57.5 | -8.9 | 1.6 |
| CN(C)N1CCC(C=O)C1 + CN (methylamine) -> CN=CC1CCN(N(C)C)C1 + O (water) | -20.1 | -12.9 | 2.3 |
| CN(C)N1CCC(C=O)C1 + [H][H] (hydrogen) -> CN(C)N1CCC(CO)C1 | -80.1 | -39.5 | 6.9 |
| CN(C)N1CCC(C=O)C1 + CO (methanol) -> COC(O)C1CCN(N(C)C)C1 | -61.8 | -3.8 | 0.7 |